**Computed deprotonation enthalpies of CC(=O)OCC=CCc1ccccc1 (gas phase, 298.15 K, ±2 kJ/mol)**

{"ion_formed": "[CH2-]C(=O)OCC=CCc1ccccc1", "atom": "C", "deprotonation_enthalpy_kj_per_mol": 1532}